Calculated positions (Å), a relaxed molecule. Atoms in the order of the SMILES, hydrogens last

C=CC[C@@H]1C[C@@H]1/C=C\c1ccccc1

| atom | x (Å) | y (Å) | z (Å) |
| --- | --- | --- | --- |
| C1 | -0.077 | 0.389 | -3.913 |
| C2 | -0.087 | -0.290 | -2.767 |
| C3 | 0.873 | -1.389 | -2.428 |
| C4 | 1.740 | -1.026 | -1.246 |
| C5 | 2.261 | -2.081 | -0.319 |
| C6 | 1.198 | -1.128 | 0.170 |
| C7 | -0.163 | -1.637 | 0.423 |
| C8 | -1.145 | -1.000 | 1.080 |
| C9 | -1.104 | 0.364 | 1.629 |
| C10 | -1.781 | 0.638 | 2.822 |
| C11 | -1.766 | 1.910 | 3.378 |
| C12 | -1.086 | 2.942 | 2.739 |
| C13 | -0.431 | 2.691 | 1.539 |
| C14 | -0.441 | 1.416 | 0.986 |
| H15 | -0.782 | 1.184 | -4.103 |
| H16 | 0.639 | 0.160 | -4.692 |
| H17 | -0.815 | -0.040 | -2.002 |
| H18 | 1.503 | -1.609 | -3.292 |
| H19 | 0.318 | -2.302 | -2.198 |
| H20 | 2.390 | -0.177 | -1.417 |
| H21 | 1.948 | -3.099 | -0.509 |
| H22 | 3.258 | -1.977 | 0.081 |
| H23 | 1.529 | -0.350 | 0.843 |
| H24 | -0.373 | -2.645 | 0.080 |
| H25 | -2.063 | -1.547 | 1.259 |
| H26 | -2.314 | -0.162 | 3.319 |
| H27 | -2.285 | 2.096 | 4.307 |
| H28 | -1.075 | 3.934 | 3.169 |
| H29 | 0.081 | 3.493 | 1.025 |
| H30 | 0.050 | 1.239 | 0.038 |